Conformers (computed, gas phase, atoms numbered as in the SMILES, hydrogens last, from a machine-learned potential, ±0.4 kJ/mol)

**NC[C@H]1NC[C@H](/C=N/O)C[C@@H]1C(=O)c1cncnc1**

conformer	shape	relative energy (kJ/mol)
1	H20-N1-C2-C3 -161°; N1-C2-C3-N4 -58°; C5-C6-C7-N8 -2°; C7-N8-O9-H30 180°; C10-C11-C12-O13 -52°; C2 on C3 equatorial; C7 on C6 equatorial; C12 on C11 equatorial	0.00
2	H20-N1-C2-C3 -92°; N1-C2-C3-N4 -63°; C5-C6-C7-N8 -117°; C7-N8-O9-H30 -179°; C10-C11-C12-O13 -93°; C2 on C3 equatorial; C7 on C6 equatorial; C12 on C11 equatorial	2.37
3	H20-N1-C2-C3 -91°; N1-C2-C3-N4 -62°; C5-C6-C7-N8 -119°; C7-N8-O9-H30 -180°; C10-C11-C12-O13 -90°; C2 on C3 equatorial; C7 on C6 equatorial; C12 on C11 equatorial	2.45
4	H20-N1-C2-C3 -53°; N1-C2-C3-N4 63°; C5-C6-C7-N8 0°; C7-N8-O9-H30 180°; C10-C11-C12-O13 -51°; C2 on C3 equatorial; C7 on C6 equatorial; C12 on C11 equatorial	8.46

**NC[C@H]1NC[C@H](/C=N\O)C[C@@H]1C(=O)c1cncnc1**

conformer	shape	relative energy (kJ/mol)
1	H20-N1-C2-C3 -164°; N1-C2-C3-N4 62°; C5-C6-C7-N8 160°; C7-N8-O9-H30 -178°; C10-C11-C12-O13 -96°; C2 on C3 equatorial; C7 on C6 equatorial; C12 on C11 equatorial	0.00
2	H20-N1-C2-C3 -68°; N1-C2-C3-N4 -172°; C5-C6-C7-N8 82°; C7-N8-O9-H30 179°; C10-C11-C12-O13 -71°; C2 on C3 equatorial; C7 on C6 equatorial; C12 on C11 equatorial	3.91
3	H20-N1-C2-C3 150°; N1-C2-C3-N4 -62°; C5-C6-C7-N8 158°; C7-N8-O9-H30 -179°; C10-C11-C12-O13 -93°; C2 on C3 equatorial; C7 on C6 equatorial; C12 on C11 equatorial	5.59
4	H20-N1-C2-C3 71°; N1-C2-C3-N4 62°; C5-C6-C7-N8 85°; C7-N8-O9-H30 178°; C10-C11-C12-O13 -90°; C2 on C3 equatorial; C7 on C6 equatorial; C12 on C11 equatorial	8.49
5	H20-N1-C2-C3 54°; N1-C2-C3-N4 60°; C5-C6-C7-N8 161°; C7-N8-O9-H30 -179°; C10-C11-C12-O13 -93°; C2 on C3 equatorial; C7 on C6 equatorial; C12 on C11 equatorial	8.95

**NC[C@H]1NC[C@@H](/C=N/O)C[C@@H]1C(=O)c1cncnc1**

conformer	shape	relative energy (kJ/mol)
1	H20-N1-C2-C3 75°; N1-C2-C3-N4 56°; C5-C6-C7-N8 119°; C7-N8-O9-H30 -178°; C10-C11-C12-O13 -4°; C2 on C3 axial; C7 on C6 equatorial; C12 on C11 axial	0.00
2	H20-N1-C2-C3 173°; N1-C2-C3-N4 -176°; C5-C6-C7-N8 -116°; C7-N8-O9-H30 180°; C10-C11-C12-O13 -89°	9.38
3	H20-N1-C2-C3 -169°; N1-C2-C3-N4 64°; C5-C6-C7-N8 -117°; C7-N8-O9-H30 -180°; C10-C11-C12-O13 -103°	9.77
4	H20-N1-C2-C3 163°; N1-C2-C3-N4 168°; C5-C6-C7-N8 9°; C7-N8-O9-H30 178°; C10-C11-C12-O13 -4°	12.23
5	H20-N1-C2-C3 72°; N1-C2-C3-N4 57°; C5-C6-C7-N8 -121°; C7-N8-O9-H30 -180°; C10-C11-C12-O13 -127°; C2 on C3 axial; C7 on C6 equatorial; C12 on C11 axial	12.23

**NC[C@H]1NC[C@H](F)[C@H]1OCCl**

conformer	shape	relative energy (kJ/mol)
1	H12-N1-C2-C3 -65°; N1-C2-C3-N4 -173°; C6-C8-O9-C10 -121°; C8-O9-C10-Cl11 73°	0.00
2	H12-N1-C2-C3 -80°; N1-C2-C3-N4 -56°; C6-C8-O9-C10 -64°; C8-O9-C10-Cl11 93°; hydrogen bond N4-H···N1 2.28 Å	3.88
3	H12-N1-C2-C3 -164°; N1-C2-C3-N4 66°; C6-C8-O9-C10 -75°; C8-O9-C10-Cl11 -74°	4.21
4	H12-N1-C2-C3 -168°; N1-C2-C3-N4 -49°; C6-C8-O9-C10 -76°; C8-O9-C10-Cl11 -74°	5.29
5	H12-N1-C2-C3 -54°; N1-C2-C3-N4 69°; C6-C8-O9-C10 -106°; C8-O9-C10-Cl11 74°	5.44

**NC[C@H]1NC[C@H]2S[C@H](O)S[C@H]12**

conformer	shape	relative energy (kJ/mol)
1	H12-N1-C2-C3 160°; N1-C2-C3-N4 -58°; S7-C8-O9-H22 -68°	0.00
2	H12-N1-C2-C3 172°; N1-C2-C3-N4 60°; S7-C8-O9-H22 -67°	0.98
3	H12-N1-C2-C3 -72°; N1-C2-C3-N4 -56°; S7-C8-O9-H22 -67°	2.80
4	H12-N1-C2-C3 61°; N1-C2-C3-N4 -179°; S7-C8-O9-H22 -65°	4.53
5	H12-N1-C2-C3 67°; N1-C2-C3-N4 64°; S7-C8-O9-H22 -68°	8.49

**NC[C@H]1NC[C@H]2S[C@H](O)S[C@@H]12**

conformer	shape	relative energy (kJ/mol)
1	H12-N1-C2-C3 78°; N1-C2-C3-N4 -176°; S7-C8-O9-H22 -50°	0.00
2	H12-N1-C2-C3 -174°; N1-C2-C3-N4 68°; S7-C8-O9-H22 -52°	0.34
3	H12-N1-C2-C3 -173°; N1-C2-C3-N4 66°; S7-C8-O9-H22 41°	0.94
4	H12-N1-C2-C3 77°; N1-C2-C3-N4 -180°; S7-C8-O9-H22 -167°	1.82
5	H12-N1-C2-C3 76°; N1-C2-C3-N4 66°; S7-C8-O9-H22 -59°	4.92